Enthalpies of isomers, calculated (isolated molecules, 298.15 K, ±1 kJ/mol)

**C16H20N2O**

isomer	ΔH relative to the lowest isomer listed (kJ/mol)
N#C/C(=N\O)c1cccc(CC2CCCCCC2)c1	0
N#C/C(=N/O)c1cccc(CC2CCCCCC2)c1	9

**C9H11NS**

isomer	ΔH relative to the lowest isomer listed (kJ/mol)
c1cc2c(s1)[C@H]1NCCC[C@@H]21	0
c1cc2c(s1)[C@H]1NCCC[C@H]21	75